Calculated geometry (gas phase, Å, at the energy minimum)

**N#CC1(B(O)OC(=O)O)CCCCC1, C8H12BNO4**

26
C8H12BNO4
N -1.559 2.462 0.129
C -0.881 1.523 0.148
C -0.011 0.342 0.182
B -0.322 -0.461 1.512
O 0.640 -0.765 2.388
O -1.660 -0.864 1.669
C -2.075 -1.563 2.721
O -1.395 -1.933 3.649
O -3.373 -1.805 2.600
C 1.463 0.788 0.113
C 1.796 1.458 -1.215
C 1.464 0.547 -2.391
C 0.000 0.120 -2.355
C -0.346 -0.560 -1.036
H 0.279 -1.273 3.132
H -3.633 -2.307 3.380
H 1.686 1.449 0.950
H 2.079 -0.105 0.242
H 2.852 1.728 -1.229
H 1.228 2.388 -1.303
H 1.684 1.051 -3.333
H 2.100 -0.343 -2.349
H -0.639 0.998 -2.482
H -0.221 -0.558 -3.180
H 0.241 -1.478 -0.935
H -1.399 -0.838 -1.006

Rotational constants (GHz): 1.352, 0.395, 0.375

**C[Si](C)(C[N+](=O)[O-])O[C@H](Br)c1ncnn1/C=N/O, C7H12BrN5O4Si**

30
C7H12BrN5O4Si
C -2.161 -0.185 -2.130
Si -1.711 -0.480 -0.368
C -2.421 -2.041 0.335
C -2.345 0.936 0.733
N -1.598 2.195 0.516
O -1.540 2.626 -0.626
O -1.065 2.727 1.482
O -0.057 -0.500 -0.325
C 0.740 -1.184 0.553
Br 0.486 -0.599 2.435
C 2.180 -1.083 0.195
N 2.913 -2.165 0.023
C 4.132 -1.662 -0.304
N 4.197 -0.349 -0.348
N 2.931 0.027 -0.025
C 2.689 1.407 0.068
N 1.551 1.834 0.425
O 1.546 3.216 0.475
H -3.237 -0.049 -2.242
H -1.858 -1.033 -2.744
H -1.666 0.711 -2.502
H -2.092 -2.908 -0.240
H -2.128 -2.186 1.375
H -3.511 -2.015 0.293
H -3.378 1.152 0.456
H -2.283 0.709 1.792
H 0.504 -2.244 0.603
H 4.988 -2.277 -0.518
H 3.549 2.019 -0.169
H 0.646 3.402 0.781

Rotational constants (GHz): 0.405, 0.266, 0.235

**O=C(Nc1nnsn1)c1ccccn1, C7H5N5OS**

19
C7H5N5OS
O -1.509 0.308 1.560
C -0.852 0.213 0.550
N -1.300 0.484 -0.720
C -2.556 0.896 -1.083
N -2.769 1.075 -2.434
N -3.979 1.463 -2.659
S -4.785 1.588 -1.222
N -3.558 1.133 -0.267
C 0.585 -0.231 0.563
C 1.182 -0.538 1.778
C 2.508 -0.948 1.769
C 3.172 -1.033 0.552
C 2.485 -0.702 -0.610
N 1.212 -0.306 -0.615
H -0.626 0.348 -1.461
H 0.604 -0.450 2.685
H 3.013 -1.196 2.691
H 4.203 -1.348 0.497
H 2.971 -0.756 -1.575

Rotational constants (GHz): 2.296, 0.280, 0.249